# Computed heats of reaction (isolated molecules, 298.15 K, ±0.04 eV)

reaction	ΔH (eV)
CCCCC(C)=O + ClCc1ccc(Cl)cc1 → CC(=O)CCCC(Cl)c1ccc(Cl)cc1 + C	-0.276
CC(=O)CCC=Cc1ccc(Cl)cc1 + Cl → CC(=O)CCCC(Cl)c1ccc(Cl)cc1	-0.536
CC(=O)OCOc1cc(N(C)C)cc([N+](=O)[O-])c1 + O → CC(=O)OCOc1cccc(N(C)C)c1 + O[N+](=O)[O-]	1.344
CC(=O)OCOc1cc(Cl)cc(N(C)C)c1 + Cl → CC(=O)OCOc1cccc(N(C)C)c1 + ClCl	1.299
Cc1c[nH]c(N(C)C)c1Cl + Cl → Cc1c[nH]c(N(C)C)c1 + ClCl	1.234
CN(C)c1cc(CCl)c[nH]1 + Cl → Cc1c[nH]c(N(C)C)c1 + ClCl	1.238
COC(=O)CCNCCN → COC(=O)CC=NCCN + [H][H]	0.901
CCC=NCCN + COC=O → COC(=O)CC=NCCN + C	-0.348
CC(=O)Oc1c[nH]c2cc(C(F)(F)F)cc([N+](=O)[O-])c12 + O → CC(=O)Oc1c[nH]c2cc(C(F)(F)F)ccc12 + O[N+](=O)[O-]	1.159
CC(=O)O + Oc1c[nH]c2cc(C(F)(F)F)ccc12 → CC(=O)Oc1c[nH]c2cc(C(F)(F)F)ccc12 + O	-0.064